**Bonds broken and formed (calculated, isolated molecules, 298.15 K, bond dissociation enthalpies in kJ/mol, ±2 kJ/mol)**

CCC=C(C)O + C → CO + CC=CCC
Broken: O-C in CCC=C(C)O 454.9, C-H in C 438.0
Formed: O-C in CO 384.1, C-H in CC=CCC 452.5
ΔH = 892.9 - 836.6 = 56.3 kJ/mol

COC(=O)CC(O)=CC1CC1 + [H][H] → CO + O=CCC(O)=CC1CC1
Broken: O-C in COC(=O)CC(O)=CC1CC1 425.7, H-H in [H][H] 435.4
Formed: O-H in CO 438.1, C-H in O=CCC(O)=CC1CC1 374.9
ΔH = 861.1 - 813.0 = 48.1 kJ/mol